## Heats of reaction, calculated (isolated molecules, 298.15 K, from a machine-learned potential, ±0.8 kcal/mol)

reaction                                                             heat of reaction (kcal/mol)  Gibbs energy of reaction (kcal/mol)
COC(CCC(=O)O)(CC(=O)O)OC + ClCl = COC(CCC(=O)O)(OC)C(Cl)C(=O)O + Cl  -22.8                        -22.1
COC(CCC(=O)O)(CC(=O)O)OC + CO = COC(=O)CCC(CC(=O)O)(OC)OC + O        -6.6                         -5.4
COC(CCC(C)=O)OC + C#N = COC(CCC(C)(O)C#N)OC                          -11.3                        0.7
COC(CCC(C)=O)OC + CO = COC(CCC(C)(O)OC)OC                            -7.2                         5.7